Electron affinities of radicals (computed, isolated molecules, 298.15 K, ±0.03 eV)

| radical | anion | electron affinity (eV) |
| --- | --- | --- |
| [CH2]C(=O)Nc1cncc(C#N)c1 | [CH2-]C(=O)Nc1cncc(C#N)c1 | 2.489 |
| CC(=O)[N]c1cncc(C#N)c1 | CC(=O)[N-]c1cncc(C#N)c1 | 3.467 |
| [CH2]C(=O)Oc1c[nH]c2cc(F)ccc12 | [CH2-]C(=O)Oc1c[nH]c2cc(F)ccc12 | 2.152 |
| CC(=O)OC1=C[N]c2cc(F)ccc21 | CC(=O)Oc1c[n-]c2cc(F)ccc12 | 2.692 |
| [C]#Cc1cc(Cc2ccccc2)ccn1 | [C-]#Cc1cc(Cc2ccccc2)ccn1 | 3.379 |
| CCC1[CH]C(=O)N(Br)C1 | CCC1[CH-]C(=O)N(Br)C1 | 2.066 |
| C=COC(=O)[CH]N(C)C | C=COC(=O)[CH-]N(C)C | 1.442 |
| C=CCC[C](C=O)c1ccc(N)cc1 | C=CCC[C-](C=O)c1ccc(N)cc1 | 1.826 |
| C=CCCC(C=O)c1ccc([NH])cc1 | C=CCCC(C=O)c1ccc([NH-])cc1 | 1.949 |